**Computed isomers (gas phase, 298.15 K)**

C6H8ClFO2 (±0.8 kJ/mol):

| isomer | ΔH relative to the lowest isomer listed (kJ/mol) |
| --- | --- |
| O=C(/C=C\CCl)OCCF | 5 |
| O=C(/C=C/CCl)OCCF | 0 |

C12H14O2S (±1 kJ/mol):

| isomer | ΔH relative to the lowest isomer listed (kJ/mol) |
| --- | --- |
| CC(=O)O[C@H]1C=CCC[C@H]1c1cccs1 | 2 |
| CC(=O)O[C@H]1C=CCC[C@@H]1c1cccs1 | 0 |

C4H7NOS (±0.7 kJ/mol):

| isomer | ΔH relative to the lowest isomer listed (kJ/mol) |
| --- | --- |
| CS/N=C\C=C/O | 31 |
| CS/N=C\C=C\O | 26 |
| CS/N=C/C=C\O | 0 |
| CS/N=C/C=C/O | 25 |

C9H14BNO3 (±3 kJ/mol):

| isomer | ΔH relative to the lowest isomer listed (kJ/mol) |
| --- | --- |
| N[C@](O)(CCc1ccccc1)B(O)O | 45 |
| N[C@](O)(CB(O)O)Cc1ccccc1 | 0 |
| Cc1ccc(C[C@](N)(O)B(O)O)cc1 | 34 |

C6H10O2 (±1.5 kJ/mol):

| isomer | ΔH relative to the lowest isomer listed (kJ/mol) |
| --- | --- |
| O=C(O)CCC1CC1 | 15 |
| C=CC1(C)OCCO1 | 102 |
| O=C1CCC[C@H]1CO | 0 |
| C=CCCC(=O)OC | 34 |
| C=CCOC[C@H]1CO1 | 236 |
| O=CC/C=C/CCO | 92 |
| C#CCOCCOC | 290 |
| C=CCC1COOC1 | 338 |

C14H17N5O (±1.3 kJ/mol):

| isomer | ΔH relative to the lowest isomer listed (kJ/mol) |
| --- | --- |
| O=C(C#C[C@]12CCCCN[C@@H]1NCC2)c1cnncn1 | 15 |
| O=C(C#C[C@]12CCCCN[C@H]1NCC2)c1cnncn1 | 0 |

C6H14O2S2 (±1.9 kJ/mol):

| isomer | ΔH relative to the lowest isomer listed (kJ/mol) |
| --- | --- |
| CSCCCCS(C)(=O)=O | 10 |
| CSCC(C)(C)S(C)(=O)=O | 0 |
| OCCCSSCCCO | 4 |
| CC[C@H](CSC)S(C)(=O)=O | 12 |
| CSC[C@H](C)CS(C)(=O)=O | 4 |
| CC(C)CSCS(C)(=O)=O | 6 |
| CS(=O)(=O)CCCCCS | 8 |
| CSC(C)(C)CS(C)(=O)=O | 6 |
| CS[C@H](C)CCS(C)(=O)=O | 4 |
| COCCSSCCCO | 40 |
| CSCC[C@H](C)S(C)(=O)=O | 3 |

C10H8ClN3O4S (±1.2 kJ/mol):

| isomer | ΔH relative to the lowest isomer listed (kJ/mol) |
| --- | --- |
| C#C[C@]1(Cl)[C@H]([N+](=O)[O-])[C@H]1NS(=O)(=O)c1ccccn1 | 3 |
| C#C[C@@]1(Cl)[C@H]([N+](=O)[O-])[C@H]1NS(=O)(=O)c1ccccn1 | 5 |
| C#C[C@]1(Cl)[C@H](NS(=O)(=O)c2ccccn2)[C@@H]1[N+](=O)[O-] | 0 |
| C#C[C@]1(Cl)[C@@H](NS(=O)(=O)c2ccccn2)[C@H]1[N+](=O)[O-] | 7 |